Calculated positions (nm), relaxed positions (nm), forces (kJ/mol/nm, ±9) and work on the way back, half of force times distance (kJ/mol), distorted molecules. Atoms in the order of the SMILES, hydrogens last

CS(=O)(=O)[C@H](F)CO:

atom x y z x0 y0 z0 Fx Fy Fz work
C1 0.0044 -0.1193 0.1899 0.0044 -0.1193 0.1899 -180 -213 -358 0.0
S2 0.0225 0.0249 0.0907 0.0225 0.0249 0.0907 973 1141 557 0.0
O3 -0.0919 0.1102 0.1097 -0.0919 0.1102 0.1097 178 -348 -213 0.0
O4 0.1544 0.0768 0.1086 0.1544 0.0768 0.1086 643 443 1079 0.0
C5 0.0352 -0.0198 -0.0757 0.0073 -0.0367 -0.0779 -8824 -5076 434 165.5
F6 0.1135 -0.1203 -0.1021 0.1135 -0.1203 -0.1021 3010 -712 -444 0.0
C7 0.0077 0.0810 -0.1746 0.0077 0.0810 -0.1746 1648 2330 -1263 0.0
O8 -0.1173 0.1452 -0.1772 -0.1173 0.1452 -0.1772 246 -540 404 0.0
H9 -0.0942 -0.1619 0.1737 -0.0942 -0.1619 0.1737 25 -20 12 0.0
H10 0.0155 -0.0863 0.2929 0.0155 -0.0863 0.2929 36 118 -54 0.0
H11 0.0835 -0.1891 0.1636 0.0835 -0.1891 0.1636 -11 -3 18 0.0
H12 -0.0861 -0.0926 -0.0854 -0.0861 -0.0926 -0.0854 2269 1944 521 0.0
H13 0.0258 0.0402 -0.2739 0.0258 0.0402 -0.2739 8 -81 120 0.0
H14 0.0896 0.1487 -0.1496 0.0896 0.1487 -0.1496 35 1042 -817 0.0
H15 -0.1347 0.1790 -0.0886 -0.1347 0.1790 -0.0886 -54 -26 3 0.0

Sum of the work: 165.5 kJ/mol. Energy above the relaxed shape: 204.8 kJ/mol

O=C(O)[C@H]1C=CCC[C@H]1[C@@H]1CO1:

atom x y z x0 y0 z0 Fx Fy Fz work
O1 -0.1659 -0.1293 -0.1311 -0.1659 -0.1293 -0.1311 -72 6 -1 0.0
C2 -0.0470 -0.1353 -0.1491 -0.0470 -0.1353 -0.1491 114 43 112 0.0
O3 0.0073 -0.2122 -0.2456 0.0073 -0.2122 -0.2456 -8 -36 -68 0.0
C4 0.0602 -0.0592 -0.0741 0.0602 -0.0592 -0.0741 704 -60 -1189 0.0
C5 0.1179 0.0469 -0.1749 0.1109 0.0506 -0.1646 -5477 4182 7960 67.9
C6 0.0865 0.1799 -0.1423 0.0865 0.1799 -0.1423 1229 -2365 -1602 0.0
C7 0.0056 0.2314 -0.0271 0.0056 0.2314 -0.0271 38 -396 -42 0.0
C8 -0.0733 0.1207 0.0419 -0.0733 0.1207 0.0419 -30 14 74 0.0
C9 0.0143 -0.0029 0.0607 0.0143 -0.0029 0.0607 195 320 -272 0.0
C10 -0.0521 -0.1068 0.1463 -0.0521 -0.1068 0.1463 12 -83 -32 0.0
C11 -0.0172 -0.1210 0.2875 -0.0172 -0.1210 0.2875 34 7 -21 0.0
O12 0.0333 -0.2133 0.1905 0.0333 -0.2133 0.1905 -23 25 15 0.0
H13 -0.0665 -0.2542 -0.2917 -0.0665 -0.2542 -0.2917 14 11 14 0.0
H14 0.1412 -0.1304 -0.0570 0.1412 -0.1304 -0.0570 -77 -118 101 0.0
H15 0.1689 0.0202 -0.2507 0.1689 0.0202 -0.2507 3378 -1746 -5010 0.0
H16 0.1285 0.2531 -0.2103 0.1285 0.2531 -0.2103 -43 218 61 0.0
H17 -0.0617 0.3098 -0.0621 -0.0617 0.3098 -0.0621 26 -11 -52 0.0
H18 0.0730 0.2795 0.0445 0.0730 0.2795 0.0445 26 -13 -24 0.0
H19 -0.1605 0.0938 -0.0178 -0.1605 0.0938 -0.0178 9 -4 -5 0.0
H20 -0.1094 0.1553 0.1389 -0.1094 0.1553 0.1389 -8 5 -7 0.0
H21 0.1059 0.0276 0.1124 0.1059 0.0276 0.1124 -19 2 3 0.0
H22 -0.1502 -0.1397 0.1144 -0.1502 -0.1397 0.1144 0 -2 -6 0.0
H23 0.0573 -0.0548 0.3301 0.0573 -0.0548 0.3301 -11 -7 -4 0.0
H24 -0.0891 -0.1627 0.3568 -0.0891 -0.1627 0.3568 -7 6 -3 0.0

Sum of the work: 67.9 kJ/mol. Energy above the relaxed shape: 63.2 kJ/mol

C[Si](C)(C)CCN:

atom x y z x0 y0 z0 Fx Fy Fz work
C1 -0.1809 -0.1679 -0.0570 -0.1814 -0.1655 -0.0636 -1672 4348 -5103 22.5
Si2 -0.0222 -0.0398 -0.0472 -0.0387 -0.0454 -0.0461 -4104 -1804 -2041 37.8
C3 0.1164 -0.1391 -0.1067 0.1161 -0.1273 -0.1110 -7855 17046 -20548 145.9
C4 -0.0739 0.1083 -0.1515 -0.0753 0.1093 -0.1443 6051 5784 23653 83.8
C5 -0.0161 -0.0108 0.1273 -0.0234 -0.0016 0.1366 -5636 6921 2046 61.9
C6 0.0385 0.1300 0.1699 0.0477 0.1302 0.1653 3670 -381 -603 18.2
N7 0.1853 0.1227 0.1144 0.1806 0.1300 0.1039 -13967 2490 -7614 81.9
H8 -0.2848 -0.1130 -0.0248 -0.2750 -0.1210 -0.0297 2405 -1406 -864 19.5
H9 -0.1666 -0.2516 -0.0057 -0.1644 -0.2558 -0.0048 431 -3410 2304 8.7
H10 -0.1947 -0.2140 -0.1865 -0.1947 -0.1959 -0.1675 256 1521 3698 48.9
H11 0.1904 -0.0700 -0.1172 0.2000 -0.0579 -0.1087 2433 1983 42 23.9
H12 0.0968 -0.1543 -0.2179 0.1018 -0.1610 -0.2139 99 -1214 1673 7.7
H13 0.1364 -0.1880 -0.0496 0.1423 -0.2147 -0.0512 6756 -18125 18344 247.2
H14 0.0112 0.1782 -0.1221 0.0077 0.1796 -0.1367 -1157 -316 -1456 12.4
H15 -0.0996 0.0913 -0.2254 -0.0898 0.0857 -0.2499 -5821 -4614 -21763 251.0
H16 -0.1727 0.1540 -0.1077 -0.1656 0.1591 -0.1089 1795 -706 -46 4.6
H17 0.0264 -0.0751 0.1858 0.0283 -0.0830 0.1886 2637 -3963 3014 22.4
H18 -0.1295 0.0024 0.1829 -0.1238 0.0020 0.1799 2361 -926 -1876 9.7
H19 0.0577 0.1546 0.2765 0.0506 0.1485 0.2733 -1026 -793 -208 6.4
H20 -0.0083 0.2213 0.1288 -0.0088 0.2122 0.1207 22 -848 -263 4.9
H21 0.2320 0.0657 0.1513 0.2367 0.0561 0.1443 7832 -10811 6846 46.3
H22 0.2250 0.1988 0.1234 0.2289 0.2167 0.1235 4490 9222 765 91.3

Sum of the work: 1257.0 kJ/mol. Energy above the relaxed shape: 1102.5 kJ/mol

FC(F)(F)O/C=C\[C@H]1C[C@@H]1Cl:

atom x y z x0 y0 z0 Fx Fy Fz work
F1 -0.2530 0.1531 -0.2483 -0.2530 0.1531 -0.2483 15 -5 16 0.0
C2 -0.2597 0.1221 -0.1186 -0.2597 0.1221 -0.1186 -73 53 -33 0.0
F3 -0.2627 0.2373 -0.0514 -0.2627 0.2373 -0.0514 11 -36 -13 0.0
F4 -0.3722 0.0572 -0.0967 -0.3722 0.0572 -0.0967 30 0 7 0.0
O5 -0.1578 0.0432 -0.0799 -0.1578 0.0432 -0.0799 92 16 29 0.0
C6 -0.0308 0.0975 -0.0956 -0.0308 0.0975 -0.0956 -115 -28 5 0.0
C7 0.0729 0.0418 -0.0342 0.0729 0.0418 -0.0342 61 82 59 0.0
C8 0.0655 -0.0745 0.0554 0.0655 -0.0745 0.0554 -201 -121 474 0.0
C9 0.1798 -0.1741 0.0587 0.1798 -0.1741 0.0587 -126 -155 457 0.0
C10 0.1591 -0.0807 0.1726 0.1591 -0.0807 0.1726 -813 -831 1375 0.0
Cl11 0.0873 -0.1560 0.3552 0.0993 -0.1434 0.3248 1135 1177 -2891 58.2
H12 -0.0239 0.1826 -0.1614 -0.0239 0.1826 -0.1614 12 -6 -9 0.0
H13 0.1697 0.0863 -0.0532 0.1697 0.0863 -0.0532 -13 -10 5 0.0
H14 -0.0330 -0.1154 0.0725 -0.0330 -0.1154 0.0725 12 -54 -63 0.0
H15 0.1536 -0.2776 0.0742 0.1536 -0.2776 0.0742 -55 -4 -79 0.0
H16 0.2646 -0.1561 -0.0058 0.2646 -0.1561 -0.0058 99 -12 88 0.0
H17 0.2283 0.0006 0.1871 0.2283 0.0006 0.1871 -69 -64 574 0.0

Sum of the work: 58.2 kJ/mol. Energy above the relaxed shape: 78.2 kJ/mol